Calculated bond dissociation enthalpy by substituent (gas phase, 298.15 K, machine-learned potential, ±0.02 eV):

| substituent | molecule | product | bond dissociation enthalpy (eV) |
| --- | --- | --- | --- |
| carboxymethyl | O=C(O)CCSC(=O)CS | O=[C]SCCC(=O)O + [CH2]S | 3.314 |
| fluoromethyl | O=C(CS)SCCF | O=[C]SCCF + [CH2]S | 3.292 |
| 2-thienyl | O=C(CS)SCc1cccs1 | O=[C]SCc1cccs1 + [CH2]S | 3.278 |
| hydroxy | O=C(CS)SCO | O=[C]SCO + [CH2]S | 3.335 |
| ethyl | CCCSC(=O)CS | CCCS[C]=O + [CH2]S | 3.261 |

| substituent | molecule | product | bond dissociation enthalpy (eV) |
| --- | --- | --- | --- |
| carbamoyl | NC(=O)c1cccc(CO)c1 | NC(=O)c1[c]ccc(CO)c1 + [H] | 4.817 |
| acetoxy | CC(=O)Oc1cccc(CO)c1 | CC(=O)Oc1[c]ccc(CO)c1 + [H] | 4.949 |
| H | OCc1ccccc1 | OCc1cc[c]cc1 + [H] | 4.894 |
| fluoro | OCc1cccc(F)c1 | OCc1cc[c]c(F)c1 + [H] | 5.006 |
| bromo | OCc1cccc(Br)c1 | OCc1cc[c]c(Br)c1 + [H] | 4.955 |

| substituent | molecule | product | bond dissociation enthalpy (eV) |
| --- | --- | --- | --- |
| methoxycarbonyl | COC(=O)CC(=O)OCS(C)(=O)=O | COC(=O)CC([O])=O + [CH2]S(C)(=O)=O | 3.920 |
| ethynyl | C#CCC(=O)OCS(C)(=O)=O | C#CCC([O])=O + [CH2]S(C)(=O)=O | 3.796 |
| carboxy | CS(=O)(=O)COC(=O)CC(=O)O | [CH2]S(C)(=O)=O + [O]C(=O)CC(=O)O | 3.920 |
| nitro | CS(=O)(=O)COC(=O)C[N+](=O)[O-] | [CH2]S(C)(=O)=O + [O]C(=O)C[N+](=O)[O-] | 3.924 |
| dimethoxyphosphoryloxy | COP(=O)(OC)OCC(=O)OCS(C)(=O)=O | COP(=O)(OC)OCC([O])=O + [CH2]S(C)(=O)=O | 4.014 |